Isomers, computed (gas phase, 298.15 K, ±0.2 kcal/mol)

C11H12F2N2O3:

| isomer | relative enthalpy (kcal/mol) |
| --- | --- |
| CO/C(CC(F)F)=N/Cc1ccc([N+](=O)[O-])cc1 | 0.0 |
| CO/C(CC(F)F)=N\Cc1ccc([N+](=O)[O-])cc1 | 3.7 |

C5H11N3:

| isomer | relative enthalpy (kcal/mol) |
| --- | --- |
| C/C=C(/NN)[C@H]1CN1 | 0.0 |
| C/C=C(\NN)[C@H]1CN1 | 2.6 |